# Enthalpies of homolysis (calculated, gas phase, 298.15 K, from a machine-learned potential, ±2 kJ/mol)

## CP(C)C1CCC=CC1c1ccc(Cl)cc1

bond,radicals formed,enthalpy of homolysis (kJ/mol)
C-P,C[P]C + Clc1ccc(C2[CH]CCC=C2)cc1,298
C-P,methyl radical ([CH3]) + C[P]C1CCC=CC1c1ccc(Cl)cc1,309
C-H,CP(C)C1CCC=C[C]1c1ccc(Cl)cc1 + hydrogen atom ([H]),321
C-H,CP(C)C1C[CH]C=CC1c1ccc(Cl)cc1 + hydrogen atom ([H]),350
C-C,CP(C)C1[CH]C=CCC1 + Clc1cc[c]cc1,364
C-H,CP(C)[C]1CCC=CC1c1ccc(Cl)cc1 + hydrogen atom ([H]),394
C-H,[CH2]P(C)C1CCC=CC1c1ccc(Cl)cc1 + hydrogen atom ([H]),406
C-Cl,CP(C)C1CCC=CC1c1cc[c]cc1 + chlorine atom ([Cl]),407
C-H,CP(C)C1[CH]CC=CC1c1ccc(Cl)cc1 + hydrogen atom ([H]),409
C-H,CP(C)C1CC[C]=CC1c1ccc(Cl)cc1 + hydrogen atom ([H]),457
C-H,CP(C)C1CCC=[C]C1c1ccc(Cl)cc1 + hydrogen atom ([H]),458
C-H,CP(C)C1CCC=CC1c1[c]cc(Cl)cc1 + hydrogen atom ([H]),471
C-H,CP(C)C1CCC=CC1c1c[c]c(Cl)cc1 + hydrogen atom ([H]),477

## CS(=O)(=O)C1C=CCCC1

bond,radicals formed,enthalpy of homolysis (kJ/mol)
C-S,C[S](=O)=O + [CH]1C=CCCC1,239
C-S,methyl radical ([CH3]) + O=[S](=O)C1C=CCCC1,295
C-H,CS(=O)(=O)[C]1C=CCCC1 + hydrogen atom ([H]),350
C-H,CS(=O)(=O)C1C=C[CH]CC1 + hydrogen atom ([H]),353
C-H,CS(=O)(=O)C1[CH]CCC=C1 + hydrogen atom ([H]),409
C-H,CS(=O)(=O)C1C=CC[CH]C1 + hydrogen atom ([H]),411
C-H,[CH2]S(=O)(=O)C1C=CCCC1 + hydrogen atom ([H]),438
C-H,CS(=O)(=O)C1C=[C]CCC1 + hydrogen atom ([H]),459
C-H,CS(=O)(=O)C1[C]=CCCC1 + hydrogen atom ([H]),463

## CS(=O)(=O)C1C=CCCC1F

bond,radicals formed,enthalpy of homolysis (kJ/mol)
C-S,C[S](=O)=O + FC1[CH]C=CCC1,238
C-S,methyl radical ([CH3]) + O=[S](=O)C1C=CCCC1F,302
C-H,CS(=O)(=O)[C]1C=CCCC1F + hydrogen atom ([H]),350
C-H,CS(=O)(=O)C1C=C[CH]CC1F + hydrogen atom ([H]),354
C-H,CS(=O)(=O)C1C=CCC[C]1F + hydrogen atom ([H]),409
C-H,CS(=O)(=O)C1C=CC[CH]C1F + hydrogen atom ([H]),420
C-H,[CH2]S(=O)(=O)C1C=CCCC1F + hydrogen atom ([H]),438
C-H,CS(=O)(=O)C1C=[C]CCC1F + hydrogen atom ([H]),461
C-H,CS(=O)(=O)C1[C]=CCCC1F + hydrogen atom ([H]),466
C-F,CS(=O)(=O)C1[CH]CCC=C1 + fluorine atom ([F]),469

## CS(=O)(=O)C1CC=CCC1

bond,radicals formed,enthalpy of homolysis (kJ/mol)
C-S,methyl radical ([CH3]) + O=[S](=O)C1CC=CCC1,296
C-S,C[S](=O)=O + [CH]1CC=CCC1,302
C-H,CS(=O)(=O)C1[CH]C=CCC1 + hydrogen atom ([H]),353
C-H,CS(=O)(=O)C1C[CH]C=CC1 + hydrogen atom ([H]),353
C-H,CS(=O)(=O)[C]1CC=CCC1 + hydrogen atom ([H]),407
C-H,CS(=O)(=O)C1[CH]CC=CC1 + hydrogen atom ([H]),411
C-H,[CH2]S(=O)(=O)C1CC=CCC1 + hydrogen atom ([H]),437
C-H,CS(=O)(=O)C1C[C]=CCC1 + hydrogen atom ([H]),460
C-H,CS(=O)(=O)C1CC=[C]CC1 + hydrogen atom ([H]),461

## CS(=O)(=O)C1CCC=CC1c1ccc(C#N)cc1

bond,radicals formed,enthalpy of homolysis (kJ/mol)
C-S,methyl radical ([CH3]) + N#Cc1ccc(C2C=CCCC2[S](=O)=O)cc1,297
C-S,C[S](=O)=O + N#Cc1ccc(C2[CH]CCC=C2)cc1,301
C-H,CS(=O)(=O)C1CCC=C[C]1c1ccc(C#N)cc1 + hydrogen atom ([H]),325
C-H,CS(=O)(=O)C1C[CH]C=CC1c1ccc(C#N)cc1 + hydrogen atom ([H]),352
C-C,CS(=O)(=O)C1[CH]C=CCC1 + N#Cc1cc[c]cc1,367
C-H,CS(=O)(=O)[C]1CCC=CC1c1ccc(C#N)cc1 + hydrogen atom ([H]),402
C-H,CS(=O)(=O)C1[CH]CC=CC1c1ccc(C#N)cc1 + hydrogen atom ([H]),412
C-H,[CH2]S(=O)(=O)C1CCC=CC1c1ccc(C#N)cc1 + hydrogen atom ([H]),435
C-H,CS(=O)(=O)C1CC[C]=CC1c1ccc(C#N)cc1 + hydrogen atom ([H]),461
C-H,CS(=O)(=O)C1CCC=[C]C1c1ccc(C#N)cc1 + hydrogen atom ([H]),463
C-H,CS(=O)(=O)C1CCC=CC1c1[c]cc(C#N)cc1 + hydrogen atom ([H]),474
C-H,CS(=O)(=O)C1CCC=CC1c1c[c]c(C#N)cc1 + hydrogen atom ([H]),479
C-C,CS(=O)(=O)C1CCC=CC1c1cc[c]cc1 + [C]#N,559

## CS(=O)C1C=CCCC1

bond,radicals formed,enthalpy of homolysis (kJ/mol)
C-S,C[S]=O + [CH]1C=CCCC1,166
C-S,methyl radical ([CH3]) + O=[S]C1C=CCCC1,227
C-H,CS(=O)C1C=C[CH]CC1 + hydrogen atom ([H]),348
C-H,CS(=O)[C]1C=CCCC1 + hydrogen atom ([H]),350
C-H,CS(=O)C1[CH]CCC=C1 + hydrogen atom ([H]),408
C-H,CS(=O)C1C=CC[CH]C1 + hydrogen atom ([H]),411
C-H,[CH2]S(=O)C1C=CCCC1 + hydrogen atom ([H]),421
C-H,CS(=O)C1C=[C]CCC1 + hydrogen atom ([H]),457
C-H,CS(=O)C1[C]=CCCC1 + hydrogen atom ([H]),458